Computed enthalpies of isomers (isolated molecules, 298.15 K)

**C14H19FN6O (±0.3 kcal/mol)**

| isomer | ΔH relative to the lowest isomer listed (kcal/mol) |
| --- | --- |
| CC(=O)NCc1cccc([C@H](CN)[C@H](CF)n2cnnn2)c1 | 2.5 |
| CC(=O)NCc1cccc([C@H](CN)[C@@H](CF)n2cnnn2)c1 | 0.0 |

**C8H15NOSi (±0.2 kcal/mol)**

| isomer | ΔH relative to the lowest isomer listed (kcal/mol) |
| --- | --- |
| C[Si](C)(C)[C@H]1CC[C@H](C#N)O1 | 0.4 |
| C[Si](C)(C)[C@H]1CC[C@@H](C#N)O1 | 0.0 |

**C15H21ClN2 (±0.3 kcal/mol)**

| isomer | ΔH relative to the lowest isomer listed (kcal/mol) |
| --- | --- |
| CN(C)c1cccc(/C=C(\Cl)C2CCNCC2)c1 | 0.2 |
| CN(C)c1cccc(/C=C(/Cl)C2CCNCC2)c1 | 0.0 |

**C7H16N2O4S (±0.2 kcal/mol)**

| isomer | ΔH relative to the lowest isomer listed (kcal/mol) |
| --- | --- |
| CC[C@H]1CN(CO)CO[C@H]1S(N)(=O)=O | 0.0 |
| CC[C@H]1CN(CO)CO[C@@H]1S(N)(=O)=O | 0.0 |

**C14H25N4PS (±0.3 kcal/mol)**

| isomer | ΔH relative to the lowest isomer listed (kcal/mol) |
| --- | --- |
| CP(C)c1snnc1N[C@H]1CCC[C@@H]2CCC[C@@H]2CN1 | 2.2 |
| CP(C)c1snnc1N[C@H]1CCC[C@@H]2CCC[C@H]2CN1 | 3.6 |
| CP(C)c1snnc1N[C@H]1CCC[C@H]2CCC[C@@H]2CN1 | 0.0 |
| CP(C)c1snnc1N[C@H]1CCC[C@H]2CCC[C@H]2CN1 | 4.8 |

**C4H6Cl2O (±0.17 kcal/mol)**

| isomer | ΔH relative to the lowest isomer listed (kcal/mol) |
| --- | --- |
| ClC/C=C\OCCl | 0.4 |
| ClC/C=C/OCCl | 0.0 |

**C15H24N2O4 (±0.9 kcal/mol)**

| isomer | ΔH relative to the lowest isomer listed (kcal/mol) |
| --- | --- |
| O=C(O)C1(C[C@H](/C=N/O)[C@@H]2CC[C@H]2/C=N\O)CCCCC1 | 67.0 |
| CCO[C@H]1[C@@H](CCc2ncc(CCO)o2)CCCN1C=O | 0.0 |

**C4H4N4O (±0.19 kcal/mol)**

| isomer | ΔH relative to the lowest isomer listed (kcal/mol) |
| --- | --- |
| O/N=C/c1cncnn1 | 0.0 |
| O/N=C\c1cncnn1 | 2.0 |